**Enthalpies of homolysis (computed, gas phase, 298.15 K, some bonds left out, ±2 kJ/mol)**

C#CCOC(=O)c1cccc(F)c1

bond,radicals formed,enthalpy of homolysis (kJ/mol)
C-C,[C]#C + [CH2]OC(=O)c1cccc(F)c1,506
C-O,C#C[CH2] + [O]C(=O)c1cccc(F)c1,315
C-O,C#CC[O] + O=[C]c1cccc(F)c1,421
C-C,C#CCO[C]=O + Fc1c[c]ccc1,452
C-F,C#CCOC(=O)c1c[c]ccc1 + [F] (fluorine atom),528
C-H,[C]#CCOC(=O)c1cccc(F)c1 + [H] (hydrogen atom),560
C-H,C#C[CH]OC(=O)c1cccc(F)c1 + [H] (hydrogen atom),366
C-H,C#CCOC(=O)c1[c]ccc(F)c1 + [H] (hydrogen atom),481
C-H,C#CCOC(=O)c1c[c]cc(F)c1 + [H] (hydrogen atom),474
C-H,C#CCOC(=O)c1cc[c]c(F)c1 + [H] (hydrogen atom),483
C-H,C#CCOC(=O)c1[c]c(F)ccc1 + [H] (hydrogen atom),488

O=[N+]([O-])N1C=CCC1

bond,radicals formed,enthalpy of homolysis (kJ/mol)
C-H,O=[N+]([O-])N1[C]=CCC1 + [H] (hydrogen atom),497
C-H,O=[N+]([O-])N1C=[C]CC1 + [H] (hydrogen atom),492
C-H,O=[N+]([O-])N1C=C[CH]C1 + [H] (hydrogen atom),342
C-H,O=[N+]([O-])N1[CH]CC=C1 + [H] (hydrogen atom),384
N-N,O=[N+][O-] + C1=C[N]CC1,132

CSc1cc(NC(C)=O)c(C=O)o1

bond,radicals formed,enthalpy of homolysis (kJ/mol)
C-S,[CH3] (methyl radical) + CC(=O)Nc1cc([S])oc1C=O,259
C-S,C[S] + CC(=O)Nc1c[c]oc1C=O,394
C-N,CSc1c[c]c(C=O)o1 + CC([NH])=O,513
C-N,CSc1cc([NH])c(C=O)o1 + C[C]=O (acetyl radical),359
C-C,CSc1cc(N[C]=O)c(C=O)o1 + [CH3] (methyl radical),379
C-C,CSc1cc(NC(C)=O)[c]o1 + [CH]=O (formyl radical),466
C-H,[CH2]Sc1cc(NC(C)=O)c(C=O)o1 + [H] (hydrogen atom),401
C-H,CSc1[c]c(NC(C)=O)c(C=O)o1 + [H] (hydrogen atom),506
N-H,CSc1cc([N]C(C)=O)c(C=O)o1 + [H] (hydrogen atom),417
C-H,[CH2]C(=O)Nc1cc(SC)oc1C=O + [H] (hydrogen atom),409
C-H,CSc1cc(NC(C)=O)c([C]=O)o1 + [H] (hydrogen atom),389

CC(C1CCCCC1)n1cnnc1

bond,radicals formed,enthalpy of homolysis (kJ/mol)
C-C,[CH3] (methyl radical) + [CH](C1CCCCC1)n1cnnc1,356
C-C,C[CH]n1cnnc1 + [CH]1CCCCC1,351
C-N,C[CH]C1CCCCC1 + C1=NN=C[N]1,375
C-H,[CH2]C(C1CCCCC1)n1cnnc1 + [H] (hydrogen atom),427
C-H,C[C](C1CCCCC1)n1cnnc1 + [H] (hydrogen atom),395
C-H,CC([C]1CCCCC1)n1cnnc1 + [H] (hydrogen atom),411
C-H,CC(C1[CH]CCCC1)n1cnnc1 + [H] (hydrogen atom),416
C-H,CC(C1C[CH]CCC1)n1cnnc1 + [H] (hydrogen atom),415
C-H,CC(C1CC[CH]CC1)n1cnnc1 + [H] (hydrogen atom),415
C-H,CC(C1CCCCC1)n1[c]nnc1 + [H] (hydrogen atom),493

C=Cc1cccc(C#N)c1

bond,radicals formed,enthalpy of homolysis (kJ/mol)
C-C,[CH]=C (vinyl radical) + N#Cc1c[c]ccc1,487
C-C,C=Cc1c[c]ccc1 + [C]#N,559
C-H,[CH]=Cc1cccc(C#N)c1 + [H] (hydrogen atom),464
C-H,C=[C]c1cccc(C#N)c1 + [H] (hydrogen atom),433
C-H,C=Cc1[c]ccc(C#N)c1 + [H] (hydrogen atom),471
C-H,C=Cc1c[c]cc(C#N)c1 + [H] (hydrogen atom),474
C-H,C=Cc1cc[c]c(C#N)c1 + [H] (hydrogen atom),481
C-H,C=Cc1[c]c(C#N)ccc1 + [H] (hydrogen atom),477

C=CC=CC=CC(N)=O

bond,radicals formed,enthalpy of homolysis (kJ/mol)
C-C,[CH]=C (vinyl radical) + [CH]=CC=CC(N)=O,494
C-C,[CH]=CC=C + [CH]=CC(N)=O,498
C-C,[CH]=CC=CC=C + N[C]=O,422
C-N,C=CC=CC=C[C]=O + [NH2] (amino radical),409
C-H,[CH]=CC=CC=CC(N)=O + [H] (hydrogen atom),469
C-H,C=[C]C=CC=CC(N)=O + [H] (hydrogen atom),397
C-H,C=CC=[C]C=CC(N)=O + [H] (hydrogen atom),425
C-H,C=CC=C[C]=CC(N)=O + [H] (hydrogen atom),405
C-H,C=CC=CC=[C]C(N)=O + [H] (hydrogen atom),465
N-H,C=CC=CC=CC([NH])=O + [H] (hydrogen atom),464

C#CC(C=C)S(C)=O

bond,radicals formed,enthalpy of homolysis (kJ/mol)
C-C,[C]#C + C=C[CH]S(C)=O,460
C-C,C#C[CH]S(C)=O + [CH]=C (vinyl radical),381
C-S,C#C[CH]C=C + C[S]=O,137
C-S,C#CC(C=C)[S]=O + [CH3] (methyl radical),234
C-H,[C]#CC(C=C)S(C)=O + [H] (hydrogen atom),559
C-H,C#C[C](C=C)S(C)=O + [H] (hydrogen atom),328
C-H,C#CC([C]=C)S(C)=O + [H] (hydrogen atom),464
C-H,[CH]=CC(C#C)S(C)=O + [H] (hydrogen atom),469
C-H,C#CC(C=C)S([CH2])=O + [H] (hydrogen atom),426

CSC(C)CCC(=O)O

bond,radicals formed,enthalpy of homolysis (kJ/mol)
C-S,[CH3] (methyl radical) + CC([S])CCC(=O)O,307
C-S,C[S] + C[CH]CCC(=O)O,303
C-C,CS[CH]CCC(=O)O + [CH3] (methyl radical),346
C-C,C[CH]SC + [CH2]CC(=O)O,346
C-C,[CH2]C(C)SC + [CH2]C(=O)O,358
C-C,[CH2]CC(C)SC + O=[C]O,393
C-O,CSC(C)CC[C]=O + [OH] (hydroxyl radical),459
C-H,[CH2]SC(C)CCC(=O)O + [H] (hydrogen atom),391
C-H,CS[C](C)CCC(=O)O + [H] (hydrogen atom),386
C-H,[CH2]C(CCC(=O)O)SC + [H] (hydrogen atom),422
C-H,CSC(C)[CH]CC(=O)O + [H] (hydrogen atom),412
C-H,CSC(C)C[CH]C(=O)O + [H] (hydrogen atom),394
O-H,CSC(C)CCC([O])=O + [H] (hydrogen atom),459